Computed isomers (isolated molecules, 298.15 K)

C5H9ClOS (±0.008 eV)

isomer	enthalpy above the lowest of these (eV)
S[C@H]1CCC[C@H](Cl)O1	0.000
S[C@H]1CCC[C@@H](Cl)O1	0.128

C6H10O3 (±0.018 eV)

isomer	enthalpy above the lowest of these (eV)
CC(=O)/C=C\[C@H](O)CO	0.000
C[C@H](O)/C=C/C(=O)CO	0.018
COCC(=O)/C=C/CO	0.774

C5H9NO5S (±0.01 eV)

isomer	enthalpy above the lowest of these (eV)
CC(=O)OC/C(=N/O)S(C)(=O)=O	0.118
CC(=O)OC/C(=N\O)S(C)(=O)=O	0.000

C9H17NO (±0.02 eV)

isomer	enthalpy above the lowest of these (eV)
CCO[C@H]1NC[C@@H]2CCC[C@@H]21	0.998
CC(=O)[C@H]1CCCCCNC1	1.167
OCC[C@H]1CCN[C@H]2CC[C@@H]12	1.750
C1CC[C@H]2CCN[C@@H]2COC1	1.484
C[C@H]1CC(=O)N(C(C)(C)C)C1	0.000
OC[C@H]1CCC[C@H]2CNC[C@H]12	0.961

C15H24N3O4PS (±0.015 eV)

isomer	enthalpy above the lowest of these (eV)
COCN1CCC[C@H]1SC[C@](O)(C(=O)OP(C)C)c1cccnn1	0.127
COCN1CCC[C@H]1SC[C@@](O)(C(=O)OP(C)C)c1cccnn1	0.000

C7H13F2N (±0.009 eV)

isomer	enthalpy above the lowest of these (eV)
C[C@H]1CCCN[C@H]1C(F)F	0.011
C[C@H]1CCCN[C@@H]1C(F)F	0.000